Distorted molecules, calculated positions (Å) and forces (eV/Å, ±0.009). Atoms in the order of the SMILES, hydrogens last

**COc1cccc([C@H]2CO2)c1**

Energy above the relaxed shape: 1.096 eV

atom x y z Fx Fy Fz
C1 -0.940 -2.835 -0.968 3.554 -0.957 -0.161
O2 0.531 -2.489 -0.749 -2.189 -1.414 -1.175
C3 0.782 -1.245 -0.384 0.021 1.363 1.895
C4 2.125 -0.906 -0.121 -0.404 -3.398 -2.057
C5 2.422 0.301 0.333 2.428 2.343 1.673
C6 1.557 1.273 0.711 -4.696 -0.196 -0.563
C7 0.144 0.950 0.510 1.872 0.205 0.394
C8 -0.916 1.949 0.884 1.960 0.361 -1.304
C9 -1.971 2.325 -0.137 2.098 -2.069 3.199
O10 -2.155 1.480 1.074 -2.390 -0.478 -0.398
C11 -0.210 -0.326 0.029 -0.944 0.622 -0.650
H12 -1.349 -2.189 -1.700 -0.529 0.810 -0.357
H13 -1.385 -2.837 -0.004 -0.719 0.083 0.528
H14 -0.842 -3.838 -1.400 -0.299 0.276 0.356
H15 2.935 -1.641 -0.357 -0.970 0.690 0.269
H16 3.428 0.547 0.593 0.885 -0.229 -0.263
H17 1.810 2.223 1.142 0.336 0.101 0.013
H18 -0.557 2.691 1.572 0.000 0.450 0.301
H19 -2.437 3.230 -0.020 -1.029 1.865 -0.304
H20 -1.863 1.743 -0.991 -0.428 -0.490 -1.605
H21 -1.315 -0.519 -0.089 1.442 0.059 0.206

**C=C[C@](N)(C#N)C[C@H]1CO1**

Energy above the relaxed shape: 2.996 eV

atom x y z Fx Fy Fz
C1 0.815 0.504 -2.336 -0.039 0.002 0.008
C2 0.926 -0.250 -1.247 0.782 0.101 -0.031
C3 -0.223 -0.858 -0.485 9.165 -2.746 4.129
N4 -0.067 -2.312 -0.511 0.444 -0.730 0.184
C5 -1.312 -0.496 -0.986 -21.525 6.419 -9.429
N6 -2.546 -0.134 -1.511 10.885 -3.135 4.609
C7 -0.197 -0.416 0.988 0.365 0.083 0.623
C8 -0.271 1.070 1.174 -0.007 0.004 -0.002
C9 0.295 1.696 2.366 0.025 -0.020 -0.029
O10 0.974 1.769 1.109 -0.004 0.007 0.012
H11 1.695 0.900 -2.820 0.019 -0.028 0.013
H12 -0.147 0.755 -2.761 -0.025 -0.002 0.015
H13 1.895 -0.489 -0.827 0.026 -0.004 0.007
H14 -0.077 -2.644 -1.467 -0.044 0.031 -0.052
H15 -0.833 -2.759 -0.023 -0.069 0.029 -0.011
H16 0.731 -0.791 1.422 0.023 0.003 0.015
H17 -1.033 -0.894 1.506 -0.007 -0.002 -0.063
H18 -1.087 1.580 0.672 -0.007 -0.010 -0.011
H19 0.778 1.072 3.107 0.006 -0.006 0.014
H20 -0.110 2.634 2.722 -0.010 0.003 0.002

**NCCSC(=O)CCl**

Energy above the relaxed shape: 3.238 eV

atom x y z Fx Fy Fz
N1 -1.406 0.105 -1.543 -0.109 -0.046 0.069
C2 -2.092 -0.150 -0.290 0.168 -0.161 -0.198
C3 -1.301 0.151 0.984 0.234 0.824 -0.220
S4 0.211 -0.827 1.105 -2.180 -3.369 1.698
C5 1.447 -0.034 0.508 -4.554 12.820 -3.060
O6 1.131 1.446 0.100 1.304 -6.422 1.794
C7 2.748 -0.306 0.233 3.926 -2.958 0.065
Cl8 2.845 -0.977 -1.413 0.170 -0.192 -0.284
H9 -0.618 -0.522 -1.646 0.017 0.034 -0.019
H10 -1.029 1.043 -1.555 0.078 -0.003 0.040
H11 -3.000 0.455 -0.260 0.035 0.007 0.082
H12 -2.407 -1.194 -0.281 -0.021 0.010 -0.010
H13 -1.886 -0.078 1.874 0.158 -0.221 0.074
H14 -0.995 1.197 1.021 0.078 -0.050 -0.036
H15 3.501 0.468 0.325 -0.572 0.250 0.088
H16 2.927 -1.118 0.931 1.267 -0.523 -0.081

**FC(F)(F)OC#CCC1CC1**

Energy above the relaxed shape: 0.625 eV

atom x y z Fx Fy Fz
F1 -2.685 -1.397 3.307 -0.499 -0.464 0.149
C2 -1.946 -0.932 2.357 0.057 2.239 -1.282
F3 -2.708 -0.266 1.426 0.457 -0.655 1.206
F4 -1.106 -0.030 2.873 -0.204 -0.066 -0.049
O5 -1.278 -1.922 1.753 0.190 -1.147 0.186
C6 -0.422 -1.564 0.812 -4.749 -1.532 5.568
C7 0.258 -1.330 -0.070 5.523 1.778 -6.217
C8 1.212 -0.946 -1.141 -0.712 -0.395 -0.780
C9 1.153 0.525 -1.484 1.767 1.165 0.663
C10 -0.058 1.335 -1.332 1.362 2.884 -1.582
C11 1.074 1.599 -0.345 -1.490 -2.936 -0.287
H12 2.240 -1.246 -0.939 -0.081 0.038 0.462
H13 0.957 -1.500 -2.069 -0.077 0.149 0.526
H14 1.895 0.853 -2.235 -0.741 -0.506 0.189
H15 -0.203 2.166 -2.088 -0.038 -1.257 0.933
H16 -0.916 0.890 -0.975 -1.653 -0.806 0.674
H17 0.912 1.156 0.636 0.120 0.341 -0.131
H18 1.650 2.464 -0.397 0.768 1.168 -0.230

**CO/C=C/C=C/C=C\c1ccc(OC)cc1**

Energy above the relaxed shape: 0.423 eV

atom x y z Fx Fy Fz
C1 3.364 -3.488 -3.167 0.759 -1.566 -0.941
O2 4.504 -2.962 -2.554 0.881 -0.143 -0.482
C3 4.313 -2.011 -1.649 -0.256 1.321 1.186
C4 3.121 -1.519 -1.216 0.113 -0.115 0.086
C5 3.037 -0.499 -0.165 -0.806 -0.834 -0.912
C6 1.874 0.007 0.323 0.888 -1.192 -1.209
C7 1.869 0.977 1.360 -2.241 -0.145 -0.775
C8 0.758 1.592 1.796 -1.097 0.561 0.952
C9 -0.678 1.480 1.369 2.554 -0.476 -2.511
C10 -0.955 1.330 -0.032 -2.473 0.246 0.916
C11 -2.311 1.219 -0.456 1.880 0.339 1.887
C12 -3.330 1.229 0.523 -0.050 -0.224 -1.330
O13 -4.588 1.099 0.006 0.171 0.062 0.141
C14 -5.655 1.110 0.930 -0.034 0.628 -0.243
C15 -3.032 1.363 1.856 0.074 0.127 0.385
C16 -1.704 1.514 2.248 -0.712 -0.017 1.693
H17 3.727 -4.243 -3.921 -0.385 0.799 0.870
H18 2.764 -3.981 -2.426 -0.520 -0.298 0.264
H19 2.799 -2.742 -3.680 -0.430 0.666 -0.296
H20 5.266 -1.608 -1.248 -0.690 -0.437 -0.334
H21 2.191 -1.923 -1.628 0.294 0.243 0.216
H22 3.977 -0.177 0.207 0.671 0.439 0.458
H23 0.957 -0.390 -0.125 0.178 0.336 0.413
H24 2.774 1.217 1.807 1.524 0.385 0.738
H25 0.896 2.247 2.646 -0.015 0.164 0.130
H26 -0.166 1.409 -0.743 0.340 -0.080 -0.354
H27 -2.573 1.186 -1.480 -0.229 -0.133 -0.814
H28 -6.554 1.027 0.328 -0.053 -0.038 0.081
H29 -5.681 2.059 1.490 0.000 -0.320 -0.103
H30 -5.580 0.275 1.607 -0.043 -0.293 0.341
H31 -3.792 1.367 2.615 -0.201 0.013 0.043
H32 -1.488 1.623 3.320 -0.089 -0.021 -0.496

**O=C/N=C/C=C\c1ccc(Cl)cc1**

Energy above the relaxed shape: 1.354 eV

atom x y z Fx Fy Fz
O1 3.465 -2.230 0.207 1.362 3.322 -2.442
C2 3.863 -1.309 -0.595 -5.100 -4.273 2.089
N3 3.005 -0.712 -1.537 0.140 0.283 0.385
C4 1.861 -0.277 -1.111 2.712 -1.614 4.041
C5 0.974 0.359 -1.936 -3.024 0.885 -0.947
C6 -0.291 0.707 -1.599 -1.037 0.399 0.834
C7 -0.972 0.440 -0.257 -0.573 6.881 -4.262
C8 -0.863 -0.693 0.344 0.103 -4.042 3.229
C9 -1.517 -0.904 1.577 -0.907 1.315 0.658
C10 -2.300 0.144 2.067 0.307 -1.413 0.831
Cl11 -3.134 -0.048 3.662 0.708 0.197 -1.477
C12 -2.434 1.354 1.379 -1.590 0.333 2.168
C13 -1.814 1.585 0.229 2.435 -3.235 -1.811
H14 4.850 -1.119 -0.714 3.102 0.885 -0.213
H15 1.682 -0.368 0.037 -0.018 0.266 -1.980
H16 1.285 0.518 -2.925 0.469 0.334 -1.159
H17 -0.944 1.284 -2.307 0.920 -0.683 0.556
H18 -0.235 -1.476 -0.030 0.058 -0.288 -0.267
H19 -1.425 -1.786 2.177 0.120 -0.418 -0.076
H20 -3.086 2.071 1.840 -0.139 0.406 0.025
H21 -1.892 2.472 -0.355 -0.049 0.459 -0.180

**C#CC/C=C/N(C)CCC#N**

Energy above the relaxed shape: 0.147 eV

atom x y z Fx Fy Fz
C1 -3.376 1.691 -0.985 0.002 -0.002 0.001
C2 -2.408 1.457 -1.664 -0.018 -0.001 0.005
C3 -1.227 1.166 -2.475 0.005 0.015 0.021
C4 -0.202 0.300 -1.789 0.019 -0.019 0.016
C5 -0.399 -0.276 -0.596 -0.025 0.025 -0.016
N6 0.458 -1.150 0.057 0.014 0.009 0.010
C7 1.765 -1.348 -0.525 0.003 -0.023 -0.011
C8 0.411 -1.095 1.500 0.070 -0.058 0.037
C9 1.049 0.182 2.078 1.668 -2.796 1.238
C10 0.964 0.198 3.536 0.038 -0.055 0.004
N11 0.877 0.166 4.688 -0.009 0.004 0.048
H12 -4.234 1.903 -0.397 0.007 0.001 -0.008
H13 -0.766 2.112 -2.765 -0.001 0.006 -0.004
H14 -1.554 0.694 -3.404 -0.002 -0.010 -0.016
H15 0.716 0.141 -2.338 -0.002 0.003 -0.002
H16 -1.326 -0.092 -0.064 0.002 -0.005 -0.003
H17 1.657 -1.746 -1.532 -0.003 -0.001 -0.004
H18 2.314 -2.073 0.072 -0.001 0.009 0.003
H19 2.351 -0.422 -0.589 -0.001 0.006 0.003
H20 -0.630 -1.146 1.816 -0.020 0.003 0.006
H21 0.921 -1.969 1.903 -0.019 -0.010 -0.006
H22 2.099 0.248 1.791 0.006 -0.059 0.031
H23 0.581 0.990 1.713 -1.730 2.959 -1.349

**C#CC(=O)Cc1ccncc1**

Energy above the relaxed shape: 0.408 eV

atom x y z Fx Fy Fz
C1 -1.260 -2.682 1.442 0.425 3.015 0.699
C2 -1.076 -1.494 1.732 -0.377 -2.854 -1.104
C3 -0.809 -0.092 2.015 2.079 -1.677 -0.518
O4 -1.555 0.516 2.698 -1.428 1.781 1.127
C5 0.546 0.430 1.496 -0.660 -2.190 -0.713
C6 0.464 0.483 -0.003 -1.074 2.280 -0.213
C7 -0.280 1.518 -0.628 0.388 -0.714 1.430
C8 -0.346 1.529 -2.008 -1.466 2.109 -0.292
N9 0.228 0.705 -2.837 1.870 -2.307 0.560
C10 0.983 -0.276 -2.202 -0.968 0.291 -2.979
C11 1.065 -0.408 -0.854 1.547 -1.584 1.103
H12 -1.481 -3.682 1.198 -0.046 -0.411 -0.049
H13 0.715 1.346 1.962 0.288 1.682 0.494
H14 1.342 -0.274 1.782 -0.359 0.125 0.055
H15 -0.806 2.274 -0.023 0.326 -0.438 -0.446
H16 -0.940 2.329 -2.488 0.301 -0.436 0.303
H17 1.451 -1.015 -2.901 -0.345 0.828 0.851
H18 1.691 -1.220 -0.435 -0.503 0.502 -0.308